# Computed bonds broken and formed (isolated molecules, 298.15 K, bond dissociation enthalpies in kcal/mol, from a machine-learned potential, ±0.6 kcal/mol)

NC(=O)c1cccc(S(=O)(=O)NC[N+](=O)[O-])c1 + Br -> NBr + O=Cc1cccc(S(=O)(=O)NC[N+](=O)[O-])c1; broken N-C in NC(=O)c1cccc(S(=O)(=O)NC[N+](=O)[O-])c1 101.1, Br-H in Br 87.2; formed N-Br in NBr 52.1, C-H in O=Cc1cccc(S(=O)(=O)NC[N+](=O)[O-])c1 91.7; ΔH 188.3 - 143.8 = 44.5 kcal/mol

O=CC1CC(S)CO1 + N -> NC1CC(S)CO1 + C=O; broken C-C in O=CC1CC(S)CO1 77.7, N-H in N 107.2; formed C-N in NC1CC(S)CO1 87.6, C-H in C=O 88.1; ΔH 184.9 - 175.7 = 9.2 kcal/mol